Enthalpies of homolysis, calculated (gas phase, 298.15 K, machine-learned potential, ±2 kJ/mol)

CSc1ccc2c(-c3ccccc3)c[nH]c2c1:

{"bond": "C-C", "radicals_formed": "CSc1ccc2[c]c[nH]c2c1 + phenyl radical, [c]1ccccc1", "enthalpy_of_homolysis_kj_per_mol": 525.4}
{"bond": "C-H", "radicals_formed": "CSc1ccc2c(-c3ccccc3)[c][nH]c2c1 + hydrogen atom, [H]", "enthalpy_of_homolysis_kj_per_mol": 498.9}
{"bond": "C-H", "radicals_formed": "CSc1[c]c2[nH]cc(-c3ccccc3)c2cc1 + hydrogen atom, [H]", "enthalpy_of_homolysis_kj_per_mol": 473.3}
{"bond": "C-H", "radicals_formed": "CSc1ccc2c(-c3cc[c]cc3)c[nH]c2c1 + hydrogen atom, [H]", "enthalpy_of_homolysis_kj_per_mol": 472.4}
{"bond": "C-H", "radicals_formed": "CSc1[c]cc2c(-c3ccccc3)c[nH]c2c1 + hydrogen atom, [H]", "enthalpy_of_homolysis_kj_per_mol": 471.7}
{"bond": "C-H", "radicals_formed": "CSc1ccc2c(-c3[c]cccc3)c[nH]c2c1 + hydrogen atom, [H]", "enthalpy_of_homolysis_kj_per_mol": 471.2}
{"bond": "C-H", "radicals_formed": "CSc1c[c]c2c(-c3ccccc3)c[nH]c2c1 + hydrogen atom, [H]", "enthalpy_of_homolysis_kj_per_mol": 470.8}
{"bond": "C-H", "radicals_formed": "CSc1ccc2c(-c3c[c]ccc3)c[nH]c2c1 + hydrogen atom, [H]", "enthalpy_of_homolysis_kj_per_mol": 470.2}
{"bond": "C-H", "radicals_formed": "[CH2]Sc1ccc2c(-c3ccccc3)c[nH]c2c1 + hydrogen atom, [H]", "enthalpy_of_homolysis_kj_per_mol": 390.6}
{"bond": "C-S", "radicals_formed": "C[S] + [c]1ccc2c(-c3ccccc3)c[nH]c2c1", "enthalpy_of_homolysis_kj_per_mol": 361.9}
{"bond": "N-H", "radicals_formed": "CSc1ccc2c(c1)[N]C=C2c1ccccc1 + hydrogen atom, [H]", "enthalpy_of_homolysis_kj_per_mol": 360.1}
{"bond": "C-S", "radicals_formed": "methyl radical, [CH3] + [S]c1ccc2c(-c3ccccc3)c[nH]c2c1", "enthalpy_of_homolysis_kj_per_mol": 270.1}

CSc1ccc2c(Br)c[nH]c2c1:

{"bond": "C-H", "radicals_formed": "CSc1ccc2c(Br)[c][nH]c2c1 + hydrogen atom, [H]", "enthalpy_of_homolysis_kj_per_mol": 505.6}
{"bond": "C-H", "radicals_formed": "CSc1[c]c2[nH]cc(Br)c2cc1 + hydrogen atom, [H]", "enthalpy_of_homolysis_kj_per_mol": 478.8}
{"bond": "C-H", "radicals_formed": "CSc1c[c]c2c(Br)c[nH]c2c1 + hydrogen atom, [H]", "enthalpy_of_homolysis_kj_per_mol": 477.0}
{"bond": "C-H", "radicals_formed": "CSc1[c]cc2c(Br)c[nH]c2c1 + hydrogen atom, [H]", "enthalpy_of_homolysis_kj_per_mol": 470.9}
{"bond": "C-H", "radicals_formed": "[CH2]Sc1ccc2c(Br)c[nH]c2c1 + hydrogen atom, [H]", "enthalpy_of_homolysis_kj_per_mol": 390.6}
{"bond": "C-Br", "radicals_formed": "CSc1ccc2[c]c[nH]c2c1 + bromine atom, [Br]", "enthalpy_of_homolysis_kj_per_mol": 365.9}
{"bond": "N-H", "radicals_formed": "CSc1ccc2c(c1)[N]C=C2Br + hydrogen atom, [H]", "enthalpy_of_homolysis_kj_per_mol": 362.8}
{"bond": "C-S", "radicals_formed": "C[S] + Brc1c[nH]c2c[c]ccc12", "enthalpy_of_homolysis_kj_per_mol": 360.3}
{"bond": "C-S", "radicals_formed": "methyl radical, [CH3] + [S]c1ccc2c(Br)c[nH]c2c1", "enthalpy_of_homolysis_kj_per_mol": 271.1}

CSc1ccc2c(C(C)=O)c[nH]c2c1:

{"bond": "C-H", "radicals_formed": "CSc1ccc2c(C(C)=O)[c][nH]c2c1 + hydrogen atom, [H]", "enthalpy_of_homolysis_kj_per_mol": 497.4}
{"bond": "C-H", "radicals_formed": "CSc1c[c]c2c(C(C)=O)c[nH]c2c1 + hydrogen atom, [H]", "enthalpy_of_homolysis_kj_per_mol": 475.0}
{"bond": "C-H", "radicals_formed": "CSc1[c]c2[nH]cc(C(C)=O)c2cc1 + hydrogen atom, [H]", "enthalpy_of_homolysis_kj_per_mol": 473.9}
{"bond": "C-H", "radicals_formed": "CSc1[c]cc2c(C(C)=O)c[nH]c2c1 + hydrogen atom, [H]", "enthalpy_of_homolysis_kj_per_mol": 470.6}
{"bond": "C-C", "radicals_formed": "CSc1ccc2[c]c[nH]c2c1 + acetyl radical, C[C]=O", "enthalpy_of_homolysis_kj_per_mol": 451.1}
{"bond": "C-H", "radicals_formed": "[CH2]C(=O)c1c[nH]c2cc(SC)ccc12 + hydrogen atom, [H]", "enthalpy_of_homolysis_kj_per_mol": 406.2}
{"bond": "C-H", "radicals_formed": "[CH2]Sc1ccc2c(C(C)=O)c[nH]c2c1 + hydrogen atom, [H]", "enthalpy_of_homolysis_kj_per_mol": 391.3}
{"bond": "N-H", "radicals_formed": "CSc1ccc2c(c1)[N]C=C2C(C)=O + hydrogen atom, [H]", "enthalpy_of_homolysis_kj_per_mol": 379.6}
{"bond": "C-S", "radicals_formed": "C[S] + CC(=O)c1c[nH]c2c[c]ccc12", "enthalpy_of_homolysis_kj_per_mol": 361.6}
{"bond": "C-C", "radicals_formed": "CSc1ccc2c([C]=O)c[nH]c2c1 + methyl radical, [CH3]", "enthalpy_of_homolysis_kj_per_mol": 354.4}
{"bond": "C-S", "radicals_formed": "methyl radical, [CH3] + CC(=O)c1c[nH]c2cc([S])ccc12", "enthalpy_of_homolysis_kj_per_mol": 274.0}

CSc1ccc2c(C(C)C)c[nH]c2c1:

{"bond": "C-H", "radicals_formed": "CSc1ccc2c(C(C)C)[c][nH]c2c1 + hydrogen atom, [H]", "enthalpy_of_homolysis_kj_per_mol": 498.6}
{"bond": "C-H", "radicals_formed": "CSc1[c]c2[nH]cc(C(C)C)c2cc1 + hydrogen atom, [H]", "enthalpy_of_homolysis_kj_per_mol": 471.5}
{"bond": "C-H", "radicals_formed": "CSc1[c]cc2c(C(C)C)c[nH]c2c1 + hydrogen atom, [H]", "enthalpy_of_homolysis_kj_per_mol": 468.6}
{"bond": "C-H", "radicals_formed": "CSc1c[c]c2c(C(C)C)c[nH]c2c1 + hydrogen atom, [H]", "enthalpy_of_homolysis_kj_per_mol": 468.4}
{"bond": "C-C", "radicals_formed": "CSc1ccc2[c]c[nH]c2c1 + isopropyl radical, C[CH]C", "enthalpy_of_homolysis_kj_per_mol": 450.0}
{"bond": "C-H", "radicals_formed": "[CH2]C(C)c1c[nH]c2cc(SC)ccc12 + hydrogen atom, [H]", "enthalpy_of_homolysis_kj_per_mol": 424.3}
{"bond": "C-H", "radicals_formed": "[CH2]Sc1ccc2c(C(C)C)c[nH]c2c1 + hydrogen atom, [H]", "enthalpy_of_homolysis_kj_per_mol": 389.2}
{"bond": "N-H", "radicals_formed": "CSc1ccc2c(c1)[N]C=C2C(C)C + hydrogen atom, [H]", "enthalpy_of_homolysis_kj_per_mol": 368.0}
{"bond": "C-H", "radicals_formed": "CSc1ccc2c([C](C)C)c[nH]c2c1 + hydrogen atom, [H]", "enthalpy_of_homolysis_kj_per_mol": 363.1}
{"bond": "C-S", "radicals_formed": "C[S] + CC(C)c1c[nH]c2c[c]ccc12", "enthalpy_of_homolysis_kj_per_mol": 358.2}
{"bond": "C-C", "radicals_formed": "C[CH]c1c[nH]c2cc(SC)ccc12 + methyl radical, [CH3]", "enthalpy_of_homolysis_kj_per_mol": 317.9}
{"bond": "C-S", "radicals_formed": "methyl radical, [CH3] + CC(C)c1c[nH]c2cc([S])ccc12", "enthalpy_of_homolysis_kj_per_mol": 267.8}

CSc1ccc2c(C(F)(F)F)c[nH]c2c1:

{"bond": "C-F", "radicals_formed": "CSc1ccc2c([C](F)F)c[nH]c2c1 + fluorine atom, [F]", "enthalpy_of_homolysis_kj_per_mol": 506.4}
{"bond": "C-H", "radicals_formed": "CSc1ccc2c(C(F)(F)F)[c][nH]c2c1 + hydrogen atom, [H]", "enthalpy_of_homolysis_kj_per_mol": 505.3}
{"bond": "C-C", "radicals_formed": "CSc1ccc2[c]c[nH]c2c1 + F[C](F)F", "enthalpy_of_homolysis_kj_per_mol": 496.2}
{"bond": "C-H", "radicals_formed": "CSc1c[c]c2c(C(F)(F)F)c[nH]c2c1 + hydrogen atom, [H]", "enthalpy_of_homolysis_kj_per_mol": 476.7}
{"bond": "C-H", "radicals_formed": "CSc1[c]c2[nH]cc(C(F)(F)F)c2cc1 + hydrogen atom, [H]", "enthalpy_of_homolysis_kj_per_mol": 472.8}
{"bond": "C-H", "radicals_formed": "CSc1[c]cc2c(C(F)(F)F)c[nH]c2c1 + hydrogen atom, [H]", "enthalpy_of_homolysis_kj_per_mol": 470.4}
{"bond": "C-H", "radicals_formed": "[CH2]Sc1ccc2c(C(F)(F)F)c[nH]c2c1 + hydrogen atom, [H]", "enthalpy_of_homolysis_kj_per_mol": 389.8}
{"bond": "N-H", "radicals_formed": "CSc1ccc2c(c1)[N]C=C2C(F)(F)F + hydrogen atom, [H]", "enthalpy_of_homolysis_kj_per_mol": 384.4}
{"bond": "C-S", "radicals_formed": "C[S] + FC(F)(F)c1c[nH]c2c[c]ccc12", "enthalpy_of_homolysis_kj_per_mol": 359.8}
{"bond": "C-S", "radicals_formed": "methyl radical, [CH3] + FC(F)(F)c1c[nH]c2cc([S])ccc12", "enthalpy_of_homolysis_kj_per_mol": 273.5}

CSc1ccc2c(C)c[nH]c2c1:

{"bond": "C-H", "radicals_formed": "CSc1ccc2c(C)[c][nH]c2c1 + hydrogen atom, [H]", "enthalpy_of_homolysis_kj_per_mol": 498.7}
{"bond": "C-H", "radicals_formed": "CSc1c[c]c2c(C)c[nH]c2c1 + hydrogen atom, [H]", "enthalpy_of_homolysis_kj_per_mol": 472.1}
{"bond": "C-H", "radicals_formed": "CSc1[c]c2[nH]cc(C)c2cc1 + hydrogen atom, [H]", "enthalpy_of_homolysis_kj_per_mol": 472.0}
{"bond": "C-H", "radicals_formed": "CSc1[c]cc2c(C)c[nH]c2c1 + hydrogen atom, [H]", "enthalpy_of_homolysis_kj_per_mol": 470.9}
{"bond": "C-C", "radicals_formed": "CSc1ccc2[c]c[nH]c2c1 + methyl radical, [CH3]", "enthalpy_of_homolysis_kj_per_mol": 461.6}
{"bond": "C-H", "radicals_formed": "[CH2]Sc1ccc2c(C)c[nH]c2c1 + hydrogen atom, [H]", "enthalpy_of_homolysis_kj_per_mol": 390.2}
{"bond": "C-H", "radicals_formed": "[CH2]c1c[nH]c2cc(SC)ccc12 + hydrogen atom, [H]", "enthalpy_of_homolysis_kj_per_mol": 371.6}
{"bond": "N-H", "radicals_formed": "CSc1ccc2c(c1)[N]C=C2C + hydrogen atom, [H]", "enthalpy_of_homolysis_kj_per_mol": 367.7}
{"bond": "C-S", "radicals_formed": "C[S] + Cc1c[nH]c2c[c]ccc12", "enthalpy_of_homolysis_kj_per_mol": 360.2}
{"bond": "C-S", "radicals_formed": "methyl radical, [CH3] + Cc1c[nH]c2cc([S])ccc12", "enthalpy_of_homolysis_kj_per_mol": 268.0}